Calculated tautomers (gas phase, 298.15 K, ±0.5 kcal/mol):

tautomer A             tautomer B             ΔH (A to B) (kcal/mol)  ΔG (A to B) (kcal/mol)  B at equilibrium (%)
CC(O)=NC1COCC1P(C)C    CC(=O)NC1COCC1P(C)C    -13.4                   -13.4                   >99
C=C(O)NC1COCC1P(C)C    CC(=O)NC1COCC1P(C)C    -26.0                   -26.4                   >99
C=C(O)c1cccc(CCO)c1    CC(=O)c1cccc(CCO)c1    -12.2                   -12.6                   >99
CC=CC(=O)c1cccc(Br)c1  C=CCC(=O)c1cccc(Br)c1  3.8                     3.9                     <1
C=CC=C(O)c1cccc(Br)c1  C=CCC(=O)c1cccc(Br)c1  -5.4                    -5.6                    >99